# Enthalpies of isomers (calculated, gas phase, 298.15 K)

## C7H7N3O2 (±0.5 kcal/mol)

isomer,relative enthalpy (kcal/mol)
CC(=O)Nc1nccc(C=O)n1,0.0
N#CCNC(=O)Nc1ccco1,17.6
NC(=O)c1nccc([C@@H]2CO2)n1,24.5

## C11H11FO (±0.2 kcal/mol)

isomer,relative enthalpy (kcal/mol)
C=C(/C=C/F)c1ccc(OC)cc1,0.0
C=C(/C=C\F)c1ccc(OC)cc1,0.9

## C11H13NO2 (±0.2 kcal/mol)

isomer,relative enthalpy (kcal/mol)
CC(=O)NC/C=C\c1cccc(O)c1,0.0
CC(=O)NC/C=C/c1cccc(O)c1,0.3

## C9H12BNO4 (±0.7 kcal/mol)

isomer,relative enthalpy (kcal/mol)
O=C(O)[C@@H](Cc1ccccc1)NB(O)O,0.0
O=CN(COc1ccccc1)CB(O)O,40.9
O=[N+]([O-])c1ccc(CCCB(O)O)cc1,93.7

## C8H15NO3 (±0.5 kcal/mol)

isomer,relative enthalpy (kcal/mol)
CO/C(CCO)=N/CCC(C)=O,0.0
COCC/C(=N\C[C@@H]1CO1)OC,40.3

## C5H6F2O2 (±0.4 kcal/mol)

isomer,relative enthalpy (kcal/mol)
O=C1C[C@@H](C(F)F)CO1,0.0
O=C1OCC[C@@H]1C(F)F,0.3
C=C[C@@H](F)OC(=O)CF,24.1
CC(=O)[C@@H]1O[C@H]1C(F)F,36.8

## C13H25N2OP (±0.3 kcal/mol)

isomer,relative enthalpy (kcal/mol)
CC(C)/C=C/[C@@]1(C(N)=O)C[C@@H](P(C)C)CCN1,0.0
CC(C)/C=C/[C@@]1(C(N)=O)C[C@H](P(C)C)CCN1,2.4
CC(C)/C=C\[C@@]1(C(N)=O)C[C@H](P(C)C)CCN1,2.8
CC(C)/C=C\[C@@]1(C(N)=O)C[C@@H](P(C)C)CCN1,3.1

## C7H11BO2 (±0.2 kcal/mol)

isomer,relative enthalpy (kcal/mol)
C=C/C=C(/B(O)O)C1CC1,0.0
C=C/C=C(\B(O)O)C1CC1,0.4